# Electron affinities of radicals, calculated (isolated molecules, 298.15 K, machine-learned potential, ±0.5 kcal/mol)

radical,anion,electron affinity (kcal/mol)
C=CCC1[N]C1c1ccccc1,C=CCC1[N-]C1c1ccccc1,33.8
[CH2]C(=O)OC(C=C)c1ccco1,C=CC(OC([CH2-])=O)c1ccco1,46.5